# Geometry, computed (gas phase, Å, at the energy minimum)

47
C14H26O4S3
H 1.0149 1.8533 1.1239
H 2.6445 -3.7357 -1.0452
H -1.7299 3.3945 -3.5566
C 0.0132 -4.1404 -0.2689
C 0.6024 0.8862 0.8350
C -0.6873 4.6508 0.2728
H 2.4621 -5.2541 -0.1798
O -0.0135 3.6021 -0.3897
H 1.1687 -5.4248 1.8594
C -1.0830 5.1054 -2.4517
H -0.2146 2.1064 -1.7162
C -2.1735 3.0094 -1.4809
H 1.8743 -4.0079 2.6353
C -0.8177 2.5855 -0.9452
H -0.9328 -3.8051 0.1488
H -0.1319 0.3140 2.7732
H -2.7487 3.4828 -0.6857
O -1.6792 0.1722 -0.3380
H -2.7137 2.1071 -1.7684
S 1.6128 0.3117 -0.5356
C -2.0561 3.9533 -2.6758
H 0.0478 5.1107 0.9259
C 0.3361 -1.5392 1.8007
H -1.2251 5.8805 -3.2034
H 0.1172 -4.1319 2.4326
H 3.3548 -3.9230 0.5610
S -1.2864 5.9632 -0.8750
C 1.0786 -4.3431 1.9665
O -1.0292 -1.8266 1.5698
H 0.0935 -3.7738 -1.2928
H -1.3623 -1.2831 0.8439
H 1.5893 0.0460 2.4973
S -1.0718 1.3084 0.3188
H 0.5594 -2.0240 2.7504
H 0.0652 -1.4690 -0.9437
H 2.2904 -1.9154 1.0924
O -1.7390 1.9072 1.4425
C 2.4904 -4.1707 -0.0574
C 1.2748 -2.1351 0.7412
H -0.0507 4.7685 -2.5199
C 1.0950 -1.4220 -0.5952
C 1.1926 -3.6821 0.5924
H 0.0054 -5.2307 -0.3149
H -1.5171 4.2743 0.8653
C 0.5989 -0.0492 2.0486
H 1.7301 -1.8553 -1.3666
H -3.0486 4.3491 -2.8912

Structure: CC(C)(C)[C@H]1CS[C@@H](S(=O)(=O)[C@H]2CCCSCO2)C[C@H]1O

42
C12H24N2O2S2
H -1.1917 2.7830 -2.7938
C -1.6739 1.4674 -1.1544
C 2.6771 0.5074 1.9117
O 0.4354 -3.3528 2.6043
C -0.6985 2.0108 -2.2015
H 3.7514 0.5183 2.0910
C 0.4139 0.3538 0.0306
H -3.6643 0.5641 -1.2401
S -0.9996 -2.5271 -0.1798
C 0.9272 -0.8307 0.8943
C -1.0799 0.2453 -0.3658
H 0.3670 -0.8212 1.8434
H 0.1952 2.4503 -1.7640
H -0.2544 -5.0420 0.6603
C 0.7577 1.6366 0.8008
C -2.1209 2.5761 -0.1911
H -2.9029 2.1988 0.4701
H 2.1735 0.4690 2.8899
H -1.6727 0.1474 0.5515
C 2.2329 1.7437 1.1646
H 2.7748 -1.4840 1.4889
H -0.3822 1.2231 -2.8876
H -1.3267 2.9717 0.4308
H 1.2556 -5.1662 -0.0897
H 2.4002 2.6386 1.7660
H -2.3030 -1.1684 -1.4884
H -2.5419 3.4056 -0.7616
H -3.4386 1.9642 -2.2833
H 0.4879 2.5097 0.2167
O 2.6313 -3.5520 1.4488
S 1.2026 -3.5203 1.4169
H 1.3705 -2.3260 -0.6055
H 0.1545 1.6656 1.7148
C -2.9550 1.0646 -1.9021
C 0.7178 -2.2111 0.2635
N 0.7458 -4.9343 0.7501
H 2.8284 1.8357 0.2539
C -1.2758 -1.0472 -1.1585
N 2.3629 -0.6509 1.0917
H 1.0106 0.3376 -0.8893
H -0.6349 -1.0710 -2.0430
H -2.7573 0.4169 -2.7553

Structure: CC(C)(C)[C@H]1CS[C@H](S(N)(=O)=O)[C@H]2NCCC[C@@H]21

38
C13H22OS2
C 2.5541 0.6978 -1.7997
H 1.1982 3.0533 -1.4814
H 1.7804 0.0928 -2.2609
H 3.4223 0.0638 -1.6086
H -4.9882 -2.3123 1.1150
H -1.0052 0.8356 0.8641
H 4.0854 1.5507 0.2940
H 0.7373 -1.6434 0.6648
H -3.8775 -2.2095 -1.3555
C -4.3477 -1.5589 0.6643
H 3.5609 2.8898 -0.7275
S 0.1521 0.0076 2.7969
H -4.9737 -0.7861 0.2232
H -1.3926 -2.1222 1.4304
C 2.0704 1.3454 -0.4992
H 0.5084 2.7487 0.1065
H -3.1064 -3.1676 -0.0876
H -1.2033 -1.7055 -2.2662
C -1.7693 -1.1527 1.0893
S -3.3132 -0.7837 1.9691
C -3.3954 -2.1555 -0.3791
C 3.2345 2.1854 0.0385
H 1.3026 1.9016 1.9177
H -0.6327 -2.6802 -0.8946
C 0.4901 -0.6369 0.3004
C -0.9720 -1.6825 -1.2028
H 2.9626 2.7623 0.9214
H 0.0703 1.7126 -1.2603
H 2.6005 -0.4094 0.5728
H 2.4311 0.7281 2.5861
C -2.1717 -1.2567 -0.3775
C 0.8854 2.2641 -0.7958
H 2.8588 1.4741 -2.5039
C 1.5437 0.8422 1.9692
C -0.6540 -0.1447 1.1948
C 1.7323 0.2532 0.5474
O 0.0901 -0.7448 -1.0535
H -2.4685 -0.2568 -0.7119

Structure: CC(C)(C)[C@H]1CS[C@H]2[C@H]1OC[C@H]1CCS[C@@H]12

38
C13H22OS2
H -2.8905 -0.6630 -0.5359
C 2.1583 2.8876 1.8926
H -1.9861 -0.8493 0.9771
H -0.3557 -0.7493 -3.3622
C 0.3175 2.1887 0.5056
H -3.1358 -2.0870 0.4655
H 1.5046 3.0263 2.7567
C 1.4680 0.3923 1.7850
S 0.6077 3.8790 -0.0979
H 0.1371 -3.7176 -0.1754
H 1.0515 0.5623 2.7790
H 2.9605 4.1749 0.3367
C -0.1876 -1.2033 -1.2024
H -1.3165 1.0387 -0.2682
C -0.6848 -0.3501 -2.4065
H -2.5923 -3.6781 -1.3668
H 3.1757 2.7405 2.2567
C -1.8960 -2.9416 -1.7697
H -0.1763 -2.6387 1.1886
H -0.3826 2.2497 1.3424
C -0.2532 1.1636 -0.4707
H 1.9780 5.0386 1.5270
H -1.7720 -0.3035 -2.4161
H 2.3427 1.5962 0.2185
C -0.6321 -3.1378 0.3388
O 0.5439 -0.4821 1.1129
H 0.6029 -1.8659 -1.5626
H -2.4471 -2.3157 -2.4707
C 2.0802 4.1093 0.9730
H -1.3866 -3.8364 0.7044
C -2.3836 -1.3795 0.1129
H 1.4812 -0.0372 -0.6532
H 2.4276 -0.1213 1.8942
C 1.6552 1.7226 1.0591
S -0.0776 1.3729 -2.2545
C 0.4671 -0.1705 -0.2659
H -1.1252 -3.4789 -2.3256
C -1.2782 -2.1363 -0.6225

Structure: CC(C)(C)[C@H]1CS[C@H]2[C@H]1OC[C@@H]1CCS[C@H]12

38
C13H22OS2
H 1.5929 2.7445 2.8382
H 0.2045 -2.6556 -4.1054
C 0.5757 -1.9208 -2.0852
H -1.3687 2.9828 0.5103
S -1.8810 -2.4097 -1.1266
S 1.7038 -1.2133 1.1107
C 0.0551 0.3353 -0.3045
H -0.9721 0.6201 -0.5502
H 0.9901 2.1721 0.0910
H 0.7407 3.8006 1.7090
H -0.6653 -0.2588 -2.7036
C -0.1012 -2.1854 -0.7431
C 0.7244 1.2896 0.6800
H 0.2211 -3.8931 -2.8501
H -2.0088 2.8361 2.1490
C 0.6090 3.0181 2.4574
H -0.6989 -1.1596 1.0387
C 0.3899 -0.4676 -2.4892
O 0.8487 0.4106 -1.4813
H 0.2677 -3.1222 -0.3243
H 2.3716 0.8832 2.0754
C 0.0839 -1.0729 0.2852
C -1.4862 2.3013 1.3548
C -0.0864 -2.8714 -3.0756
H -2.1237 1.4752 1.0410
C -0.1286 1.8135 1.8636
H 2.8099 0.7794 0.3636
C -0.3549 0.7966 2.9836
H -0.8633 1.2881 3.8146
H 0.5817 0.3863 3.3586
C -1.6009 -2.7442 -2.8974
H -2.1227 -3.6559 -3.1760
H 0.0375 3.4354 3.2872
H 0.9739 -0.2447 -3.3812
H 1.6447 -2.1199 -1.9925
H -0.9827 -0.0345 2.6666
C 2.0258 0.5816 1.0893
H -2.0075 -1.9209 -3.4816

Structure: CC(C)(C)[C@H]1CS[C@H]2[C@@H]1OC[C@@H]1CCS[C@@H]12

38
C13H22OS2
H -2.3487 0.5515 0.2859
H 3.2568 -0.2131 -0.8910
H -0.8402 2.7439 -1.2058
C -2.5349 3.2447 0.0638
H 0.5866 -3.4636 -2.0384
C 1.2090 -2.2855 -0.3504
H -3.3613 3.1307 -0.6401
C 0.6662 1.3530 0.9082
H -2.2288 4.2913 0.0502
H 1.9629 -0.8703 1.0559
C 1.4067 -0.8224 0.1121
H 0.4117 -2.8405 1.5981
C 2.5416 -3.0193 -0.1811
H 0.1181 3.4273 0.8718
H 0.1333 -4.0319 0.3260
C -2.9660 2.8573 1.4801
H 2.8556 -3.0256 0.8640
C 2.2061 0.0622 -0.8465
C 0.7680 -2.4118 -1.8098
C -1.3419 2.3732 -0.3102
H -3.4448 3.6822 2.0011
H 1.0484 1.2477 1.9248
H -0.8272 -2.5534 0.3667
O -0.6212 0.0996 -0.7391
H -2.3441 0.8516 -1.4628
C -0.3826 2.4586 0.8749
H 1.5403 -2.0588 -2.4933
H 1.7799 0.0398 -1.8455
C -1.7515 0.9302 -0.5524
H -3.6486 2.0096 1.4753
H -0.1432 -1.8508 -1.9995
S -1.4448 2.3843 2.3683
S 2.0750 1.7557 -0.1900
H 3.3317 -2.5539 -0.7715
C 0.1582 -0.0100 0.4377
H 2.4460 -4.0544 -0.5117
H -0.4403 -0.4662 1.2338
C 0.1679 -2.9629 0.5406

Structure: CC(C)(C)[C@H]1CS[C@@H]2[C@H]1OC[C@H]1CCS[C@H]12